# Conformers, calculated (gas phase, atoms numbered as in the SMILES, hydrogens last, ±0.004 eV)

## CC(C)(C)[C@@H]1CC[C@H](S(=O)(=O)NC2CCCCC2)CO1

| conformer | shape | ΔE (eV) |
| --- | --- | --- |
| 1 | C1-C2-C5-C6 -53°; C7-C8-S9-O10 -62°; C8-S9-N12-C13 109°; S9-N12-C13-C14 82° | 0.000 |
| 2 | C1-C2-C5-C6 -174°; C7-C8-S9-O10 -172°; C8-S9-N12-C13 -133°; S9-N12-C13-C14 -150° | 0.084 |
| 3 | C1-C2-C5-C6 62°; C7-C8-S9-O10 59°; C8-S9-N12-C13 -95°; S9-N12-C13-C14 169° | 0.135 |
| 4 | C1-C2-C5-C6 -58°; C7-C8-S9-O10 72°; C8-S9-N12-C13 124°; S9-N12-C13-C14 66° | 0.223 |
| 5 | C1-C2-C5-C6 66°; C7-C8-S9-O10 58°; C8-S9-N12-C13 102°; S9-N12-C13-C14 -155° | 0.255 |

## COC[C@@](N)(O)CCO

| conformer | shape | ΔE (eV) |
| --- | --- | --- |
| 1 | C1-O2-C3-C4 176°; O2-C3-C4-N5 -175°; C3-C4-N5-H15 179°; C3-C4-O6-H17 47°; C3-C4-C7-C8 56°; hydrogen bond O6-H···O2 2.22 Å; hydrogen bond O9-H···N5 2.02 Å | 0.000 |
| 2 | C1-O2-C3-C4 -178°; O2-C3-C4-N5 -65°; C3-C4-N5-H15 53°; C3-C4-O6-H17 -45°; C3-C4-C7-C8 -71°; hydrogen bond O6-H···O2 2.18 Å; hydrogen bond O9-H···O6 1.96 Å | 0.004 |
| 3 | C1-O2-C3-C4 -179°; O2-C3-C4-N5 -64°; C3-C4-N5-H15 52°; C3-C4-O6-H17 -49°; C3-C4-C7-C8 -175°; hydrogen bond O6-H···O2 2.23 Å; hydrogen bond O9-H···O6 1.97 Å | 0.013 |
| 4 | C1-O2-C3-C4 179°; O2-C3-C4-N5 56°; C3-C4-N5-H15 -56°; C3-C4-O6-H17 164°; C3-C4-C7-C8 166°; hydrogen bond O6-H···O9 2.06 Å; hydrogen bond O9-H···N5 2.18 Å | 0.042 |
| 5 | C1-O2-C3-C4 -175°; O2-C3-C4-N5 -64°; C3-C4-N5-H15 42°; C3-C4-O6-H17 -49°; C3-C4-C7-C8 159°; hydrogen bond O6-H···O2 2.25 Å; hydrogen bond O9-H···N5 2.08 Å | 0.058 |

## C[C@@H](c1nnn([Si](C)(C)[C@@H](N)Cl)n1)[C@]12CCCC[C@@H]1CC2

| conformer | shape | ΔE (eV) |
| --- | --- | --- |
| 1 | C1-C2-C3-N4 59°; N5-N6-Si7-C8 112°; N6-Si7-C10-N11 -63°; Si7-C10-N11-H33 -180°; C1-C2-C14-C15 174°; C2 on C14 axial; C21 on C14 equatorial; C20 on C19 equatorial; hydrogen bond N11-H···N13 2.29 Å | 0.000 |
| 2 | C1-C2-C3-N4 -130°; N5-N6-Si7-C8 128°; N6-Si7-C10-N11 61°; Si7-C10-N11-H33 -179°; C1-C2-C14-C15 172°; C2 on C14 axial; C21 on C14 equatorial; C20 on C19 equatorial | 0.038 |
| 3 | C1-C2-C3-N4 -119°; N5-N6-Si7-C8 138°; N6-Si7-C10-N11 59°; Si7-C10-N11-H33 -178°; C1-C2-C14-C15 174°; C2 on C14 axial; C21 on C14 equatorial; C20 on C19 equatorial | 0.038 |
| 4 | C1-C2-C3-N4 58°; N5-N6-Si7-C8 -156°; N6-Si7-C10-N11 53°; Si7-C10-N11-H33 179°; C1-C2-C14-C15 173°; C2 on C14 axial; C21 on C14 equatorial; C20 on C19 equatorial | 0.040 |
| 5 | C1-C2-C3-N4 -132°; N5-N6-Si7-C8 -1°; N6-Si7-C10-N11 -176°; Si7-C10-N11-H33 -175°; C1-C2-C14-C15 171°; C2 on C14 axial; C21 on C14 equatorial; C20 on C19 equatorial | 0.076 |

## C[C@@H](c1nnn([Si](C)(C)[C@@H](N)Cl)n1)[C@]12CCCC[C@H]1CC2

| conformer | shape | ΔE (eV) |
| --- | --- | --- |
| 1 | C1-C2-C3-N4 39°; N5-N6-Si7-C8 -69°; N6-Si7-C10-N11 -65°; Si7-C10-N11-H33 54°; C1-C2-C14-C15 56°; C2 on C14 axial; C21 on C14 axial; C20 on C19 axial; hydrogen bond N11-H···N5 2.30 Å | 0.000 |
| 2 | C1-C2-C3-N4 51°; N5-N6-Si7-C8 136°; N6-Si7-C10-N11 59°; Si7-C10-N11-H33 54°; C1-C2-C14-C15 165°; C2 on C14 axial; C21 on C14 axial; C20 on C19 axial | 0.010 |
| 3 | C1-C2-C3-N4 41°; N5-N6-Si7-C8 5°; N6-Si7-C10-N11 62°; Si7-C10-N11-H33 -178°; C1-C2-C14-C15 -57° | 0.060 |
| 4 | C1-C2-C3-N4 46°; N5-N6-Si7-C8 60°; N6-Si7-C10-N11 -179°; Si7-C10-N11-H33 63°; C1-C2-C14-C15 57°; C2 on C14 axial; C21 on C14 axial; C20 on C19 axial | 0.097 |
| 5 | C1-C2-C3-N4 -134°; N5-N6-Si7-C8 -46°; N6-Si7-C10-N11 56°; Si7-C10-N11-H33 177°; C1-C2-C14-C15 165°; C2 on C14 axial; C21 on C14 axial; C20 on C19 axial | 0.158 |

## C[C@@H](c1nnn([Si](C)(C)[C@H](N)Cl)n1)[C@@]12CCCC[C@@H]1CC2

| conformer | shape | ΔE (eV) |
| --- | --- | --- |
| 1 | C1-C2-C3-N4 52°; N5-N6-Si7-C8 25°; N6-Si7-C10-N11 62°; Si7-C10-N11-H33 178°; C1-C2-C14-C15 -176°; C2 on C14 axial; C21 on C14 axial; C20 on C19 axial; hydrogen bond N11-H···N13 2.25 Å | 0.000 |
| 2 | C1-C2-C3-N4 44°; N5-N6-Si7-C8 -7°; N6-Si7-C10-N11 -59°; Si7-C10-N11-H33 178°; C1-C2-C14-C15 79°; C2 on C14 axial; C21 on C14 axial; C20 on C19 axial | 0.009 |
| 3 | C1-C2-C3-N4 46°; N5-N6-Si7-C8 122°; N6-Si7-C10-N11 180°; Si7-C10-N11-H33 175°; C1-C2-C14-C15 78°; C2 on C14 axial; C21 on C14 axial; C20 on C19 axial | 0.070 |
| 4 | C1-C2-C3-N4 -151°; N5-N6-Si7-C8 -173°; N6-Si7-C10-N11 65°; Si7-C10-N11-H33 -53°; C1-C2-C14-C15 -65° | 0.110 |
| 5 | C1-C2-C3-N4 -154°; N5-N6-Si7-C8 -5°; N6-Si7-C10-N11 178°; Si7-C10-N11-H33 174°; C1-C2-C14-C15 -65° | 0.168 |

## Nc1nonc1/C=N\c1nn[nH]n1

| conformer | shape | ΔE (eV) |
| --- | --- | --- |
| 1 | H14-N1-C2-N3 -149°; N5-C6-C7-N8 131°; C7-N8-C9-N10 107°; hydrogen bond N1-H···N10 2.13 Å | 0.000 |
| 2 | H14-N1-C2-N3 -16°; N5-C6-C7-N8 143°; C7-N8-C9-N10 -48° | 0.031 |
| 3 | H14-N1-C2-N3 -139°; N5-C6-C7-N8 40°; C7-N8-C9-N10 56° | 0.077 |
| 4 | H14-N1-C2-N3 140°; N5-C6-C7-N8 -24°; C7-N8-C9-N10 116° | 0.114 |